**Conformers, calculated (gas phase, atoms numbered as in the SMILES, hydrogens last, ±0.1 kcal/mol)**

**C#CC/C(O)=C/C(=O)CC1CC1**

conformer: shape | energy above the lowest (kcal/mol)
1: C2-C3-C4-O5 180°; C3-C4-O5-H16 180°; C4-C6-C7-O8 -1°; C6-C7-C9-C10 -71°; C7-C9-C10-C11 -77°; hydrogen bond O5-H···O8 1.64 Å | 0.00
2: C2-C3-C4-O5 179°; C3-C4-O5-H16 -180°; C4-C6-C7-O8 0°; C6-C7-C9-C10 -75°; C7-C9-C10-C11 -79°; hydrogen bond O5-H···O8 1.64 Å | 0.01
3: C2-C3-C4-O5 179°; C3-C4-O5-H16 -180°; C4-C6-C7-O8 0°; C6-C7-C9-C10 166°; C7-C9-C10-C11 -158°; hydrogen bond O5-H···O8 1.65 Å | 0.08
4: C2-C3-C4-O5 -178°; C3-C4-O5-H16 180°; C4-C6-C7-O8 1°; C6-C7-C9-C10 -76°; C7-C9-C10-C11 87°; hydrogen bond O5-H···O8 1.64 Å | 0.12
5: C2-C3-C4-O5 179°; C3-C4-O5-H16 180°; C4-C6-C7-O8 1°; C6-C7-C9-C10 -6°; C7-C9-C10-C11 -80°; hydrogen bond O5-H···O8 1.62 Å | 0.39

**C#CC/C(O)=C\C(=O)CC1CC1**

1: C2-C3-C4-O5 0°; C3-C4-O5-H16 0°; C4-C6-C7-O8 0°; C6-C7-C9-C10 173°; C7-C9-C10-C11 -87° | 0.00
2: C2-C3-C4-O5 1°; C3-C4-O5-H16 0°; C4-C6-C7-O8 -1°; C6-C7-C9-C10 -85°; C7-C9-C10-C11 158° | 0.29

**C#CC/C(O)=C/C(=O)CNC(C)=O**

1: C2-C3-C4-O5 178°; C3-C4-O5-H17 180°; C4-C6-C7-O8 0°; C6-C7-C9-N10 180°; C7-C9-N10-C11 -179°; hydrogen bond O5-H···O8 1.68 Å | 0.00
2: C2-C3-C4-O5 -67°; C3-C4-O5-H17 180°; C4-C6-C7-O8 0°; C6-C7-C9-N10 -179°; C7-C9-N10-C11 -174°; hydrogen bond O5-H···O8 1.69 Å | 1.80
3: C2-C3-C4-O5 180°; C3-C4-O5-H17 179°; C4-C6-C7-O8 1°; C6-C7-C9-N10 54°; C7-C9-N10-C11 -96°; hydrogen bond O5-H···O8 1.66 Å | 2.09

**C#CC/C(O)=C\C(=O)Cc1ccc(C#N)cc1**

1: C2-C3-C4-O5 -1°; C3-C4-O5-H21 0°; C4-C6-C7-O8 0°; C6-C7-C9-C10 -80°; C7-C9-C10-C11 111° | 0.00
2: C2-C3-C4-O5 -2°; C3-C4-O5-H21 1°; C4-C6-C7-O8 1°; C6-C7-C9-C10 80°; C7-C9-C10-C11 -108° | 0.01

**C#CC/C(O)=C\C(=O)Cc1ccc(Cl)cc1**

1: C2-C3-C4-O5 1°; C3-C4-O5-H20 0°; C4-C6-C7-O8 0°; C6-C7-C9-C10 -73°; C7-C9-C10-C11 114° | 0.00
2: C2-C3-C4-O5 -2°; C3-C4-O5-H20 1°; C4-C6-C7-O8 2°; C6-C7-C9-C10 75°; C7-C9-C10-C11 -110° | 0.01
3: C2-C3-C4-O5 1°; C3-C4-O5-H20 -1°; C4-C6-C7-O8 0°; C6-C7-C9-C10 -76°; C7-C9-C10-C11 -71° | 0.02

**C#CC/C(O)=C/C(=O)Cc1ccccc1**

1: C2-C3-C4-O5 179°; C3-C4-O5-H19 180°; C4-C6-C7-O8 0°; C6-C7-C9-C10 -72°; C7-C9-C10-C11 -64°; hydrogen bond O5-H···O8 1.65 Å | 0.00
2: C2-C3-C4-O5 -179°; C3-C4-O5-H19 -180°; C4-C6-C7-O8 0°; C6-C7-C9-C10 -78°; C7-C9-C10-C11 -70°; hydrogen bond O5-H···O8 1.65 Å | 0.02
3: C2-C3-C4-O5 -179°; C3-C4-O5-H19 180°; C4-C6-C7-O8 1°; C6-C7-C9-C10 -58°; C7-C9-C10-C11 114°; hydrogen bond O5-H···O8 1.65 Å | 0.04
4: C2-C3-C4-O5 -179°; C3-C4-O5-H19 180°; C4-C6-C7-O8 0°; C6-C7-C9-C10 -37°; C7-C9-C10-C11 -70°; hydrogen bond O5-H···O8 1.64 Å | 0.13
5: C2-C3-C4-O5 -180°; C3-C4-O5-H19 -180°; C4-C6-C7-O8 0°; C6-C7-C9-C10 176°; C7-C9-C10-C11 -89°; hydrogen bond O5-H···O8 1.65 Å | 1.11